Spider of single atoms of F and Li, Li21F17, computed

Start (Å):
F (1.09, 1.39, -0.10); Li (-0.49, 1.67, -0.02); Li (-1.49, 0.66, 0.01); F (-1.60, -0.81, -0.02); F (-0.40, -1.60, 0.05); F (1.06, -1.41, 0.10); Li (3.18, 1.40, 0.91); Li (4.69, 2.00, 1.40); Li (5.56, 2.35, 0.14); Li (6.80, 2.98, -1.22); F (1.31, 3.23, 0.86); Li (1.89, 4.71, 1.52); Li (2.27, 5.73, 0.04); Li (2.72, 6.78, -1.25); F (-1.32, 3.19, 0.83); F (-1.85, 4.63, 1.43); Li (-2.35, 5.56, 0.14); F (-2.80, 6.63, -1.27); Li (-3.26, 1.36, 0.84); Li (-4.61, 1.90, 1.37); Li (-5.69, 2.20, 0.14); F (-6.76, 2.71, -1.27); Li (-3.27, -1.32, 0.91); F (-4.45, -1.88, 1.53); Li (-5.49, -2.32, 0.04); Li (-6.70, -2.78, -1.17); F (-1.31, -3.22, 0.81); Li (-1.91, -4.58, 1.37); F (-2.32, -5.76, 0.07); Li (-2.72, -6.63, -1.27); Li (1.28, -3.17, 0.91); Li (1.96, -4.45, 1.47); F (2.42, -5.70, 0.14); F (2.87, -6.65, -1.15); Li (3.15, -1.32, 0.79); F (4.60, -1.86, 1.45); F (5.59, -2.29, 0.10); F (6.83, -2.61, -1.14)

Relaxed: Li21F17
Energy released: 2027 kcal/mol, ±2%

Relaxed positions (Å):
F (2.59, 0.37, -1.70); Li (0.90, 0.81, -2.17); Li (-1.61, -1.40, -1.66); F (-2.52, -0.46, -0.34); F (-0.91, 0.69, 1.44); F (1.38, -1.13, 0.20); Li (1.86, 0.77, 0.06); Li (3.45, 1.25, 1.62); Li (4.07, 1.30, -0.98); Li (6.04, 3.41, -2.22); F (0.53, 1.84, -0.61); Li (0.19, 2.03, 1.88); Li (1.42, 3.32, -0.01); Li (3.78, 4.08, -0.43); F (-0.63, 0.01, -2.12); F (0.53, 3.75, 1.58); Li (1.27, 5.27, 1.30); F (2.27, 4.97, -0.06); Li (-1.07, 0.75, -0.45); Li (-5.10, -0.89, 2.38); Li (-4.28, -0.31, -0.62); F (-5.57, -0.84, -1.59); Li (-2.08, -0.80, 1.53); F (-3.49, -1.53, 2.42); Li (-3.94, -3.01, 1.46); Li (-6.53, -1.45, -0.33); F (-0.61, -1.92, 1.88); Li (-1.09, -3.64, 2.09); F (-2.60, -4.09, 1.19); Li (-1.40, -4.35, -0.14); Li (0.52, -0.53, 1.76); Li (0.26, -2.63, 0.26); F (0.07, -4.32, 0.91); F (-0.96, -2.91, -1.10); Li (2.99, -1.07, -0.60); F (1.70, 0.94, 1.99); F (3.08, 2.45, 0.23); F (3.97, 0.03, 0.43)

Heated to 2200 K, 1.5 ps at each temperature: Li16F14, Li3F2 and Li2F